Bonds broken and formed, computed (gas phase, 298.15 K, bond dissociation enthalpies in kcal/mol, ±0.5 kcal/mol):

C#CC1CCC(=O)C(C#N)C1 + hydrogen, [H][H] → N#CC1CCCCC1=O + acetylene, C#C; broken C-C in C#CC1CCC(=O)C(C#N)C1 123.9, H-H in hydrogen, [H][H] 104.1; formed C-H in N#CC1CCCCC1=O 99.9, C-H in acetylene, C#C 133.2; ΔH 228.0 - 233.1 = -5.1 kcal/mol

C#CC1CCC(=O)C(C(C)(C)C)C1 + hydrogen, [H][H] → C#CC1CCC(=O)C(C(C)C)C1 + methane, C; broken C-C in C#CC1CCC(=O)C(C(C)(C)C)C1 84.9, H-H in hydrogen, [H][H] 104.1; formed C-H in C#CC1CCC(=O)C(C(C)C)C1 96.3, C-H in methane, C 104.7; ΔH 189.0 - 201.0 = -12.0 kcal/mol